**Tautomers (computed, gas phase, 298.15 K, ±0.5 kcal/mol)**

| tautomer A | tautomer B | ΔH (A to B) (kcal/mol) | ΔG (A to B) (kcal/mol) |
| --- | --- | --- | --- |
| Nc1ccc2c(c1)OC(=S)C2 | Nc1ccc2cc(S)oc2c1 | 0.4 | 0.0 |
| COc1ccc(C=C(O)C2CC2)cc1 | COc1ccc(CC(=O)C2CC2)cc1 | -10.6 | -10.8 |
| COc1ccc(CC(O)=C2CC2)cc1 | COc1ccc(CC(=O)C2CC2)cc1 | -22.6 | -22.5 |
| CSCN=C(O)c1cccc(C(C)(C)C)c1 | CSCNC(=O)c1cccc(C(C)(C)C)c1 | -11.8 | -11.9 |
| C#CCOC(O)=NCc1ccccc1 | C#CCOC(=O)NCc1ccccc1 | -19.5 | -19.6 |
| CC(C)OC(O)=CN | CC(C)OC(=O)CN | -26.5 | -26.8 |
| CC(C)OC(O)C=N | CC(C)OC(=O)CN | -23.0 | -23.6 |
| CS(=O)(=O)c1nc2cc(C(=O)O)ccc2[nH]1 | CS(=O)(=O)c1nc2ccc(C(=O)O)cc2[nH]1 | 0.2 | 0.2 |
| CS(=O)(=O)C1=Nc2cc(=C(O)O)ccc2=N1 | CS(=O)(=O)c1nc2ccc(C(=O)O)cc2[nH]1 | -42.3 | -42.1 |
| CS(=O)(=O)C1=NC2=CC(C(=O)O)C=CC2=N1 | CS(=O)(=O)c1nc2ccc(C(=O)O)cc2[nH]1 | -39.9 | -39.4 |
| COC1C=C(O)N=C1O | COC1CC(=O)NC1=O | -34.5 | -34.6 |
| COC1=C(O)NC(=O)C1 | COC1CC(=O)NC1=O | -24.7 | -24.1 |
| COc1cc(O)[nH]c1O | COC1CC(=O)NC1=O | -38.0 | -36.5 |
| COC1CC(O)=NC1=O | COC1CC(=O)NC1=O | -15.9 | -16.0 |
| CC(O)=C1CCCCC1C | CC(=O)C1CCCCC1C | -13.4 | -13.2 |
| C=C(O)C1CCCCC1C | CC(=O)C1CCCCC1C | -11.3 | -11.9 |